## Computed effects of one substituent (gas phase, 298.15 K, from a machine-learned potential, ±0.02 eV)

### Bond dissociation enthalpy

substituent: molecule, product, bond dissociation enthalpy (eV)
ethynyl: C#Cc1cccc(CC[N+](=O)[O-])c1, C#Cc1cccc(C[CH][N+](=O)[O-])c1 + [H], 4.210
nitro: O=[N+]([O-])CCc1cccc([N+](=O)[O-])c1, O=[N+]([O-])[CH]Cc1cccc([N+](=O)[O-])c1 + [H], 4.226
ethyl: CCc1cccc(CC[N+](=O)[O-])c1, CCc1cccc(C[CH][N+](=O)[O-])c1 + [H], 4.210
isopropyl: CC(C)c1cccc(CC[N+](=O)[O-])c1, CC(C)c1cccc(C[CH][N+](=O)[O-])c1 + [H], 4.208
phenyl: O=[N+]([O-])CCc1cccc(-c2ccccc2)c1, O=[N+]([O-])[CH]Cc1cccc(-c2ccccc2)c1 + [H], 4.211
benzyl: O=[N+]([O-])CCc1cccc(Cc2ccccc2)c1, O=[N+]([O-])[CH]Cc1cccc(Cc2ccccc2)c1 + [H], 4.223
bromo: O=[N+]([O-])CCc1cccc(Br)c1, O=[N+]([O-])[CH]Cc1cccc(Br)c1 + [H], 4.215
vinyl: C=Cc1cccc(CC[N+](=O)[O-])c1, C=Cc1cccc(C[CH][N+](=O)[O-])c1 + [H], 4.204
cyclopropyl: O=[N+]([O-])CCc1cccc(C2CC2)c1, O=[N+]([O-])[CH]Cc1cccc(C2CC2)c1 + [H], 4.226
formyl: O=Cc1cccc(CC[N+](=O)[O-])c1, O=Cc1cccc(C[CH][N+](=O)[O-])c1 + [H], 4.217
H: O=[N+]([O-])CCc1ccccc1, O=[N+]([O-])[CH]Cc1ccccc1 + [H], 4.207
carbamoyl: NC(=O)c1cccc(CC[N+](=O)[O-])c1, NC(=O)c1cccc(C[CH][N+](=O)[O-])c1 + [H], 4.217
mercapto: O=[N+]([O-])CCc1cccc(S)c1, O=[N+]([O-])[CH]Cc1cccc(S)c1 + [H], 4.208
chloro: O=[N+]([O-])CCc1cccc(Cl)c1, O=[N+]([O-])[CH]Cc1cccc(Cl)c1 + [H], 4.215
amino: Nc1cccc(CC[N+](=O)[O-])c1, Nc1cccc(C[CH][N+](=O)[O-])c1 + [H], 4.208
cyano: N#Cc1cccc(CC[N+](=O)[O-])c1, N#Cc1cccc(C[CH][N+](=O)[O-])c1 + [H], 4.224
fluoro: O=[N+]([O-])CCc1cccc(F)c1, O=[N+]([O-])[CH]Cc1cccc(F)c1 + [H], 4.216
methoxycarbonyl: COC(=O)c1cccc(CC[N+](=O)[O-])c1, COC(=O)c1cccc(C[CH][N+](=O)[O-])c1 + [H], 4.223
methyl: Cc1cccc(CC[N+](=O)[O-])c1, Cc1cccc(C[CH][N+](=O)[O-])c1 + [H], 4.206
dimethylamino: CN(C)c1cccc(CC[N+](=O)[O-])c1, CN(C)c1cccc(C[CH][N+](=O)[O-])c1 + [H], 4.198

substituent: molecule, product, bond dissociation enthalpy (eV)
tert-butyl: CC(C)(C)c1ccc(OO)cc1, CC(C)(C)c1c[c]c(OO)cc1 + [H], 4.944
isopropyl: CC(C)c1ccc(OO)cc1, CC(C)c1c[c]c(OO)cc1 + [H], 4.950
formyl: O=Cc1ccc(OO)cc1, O=Cc1c[c]c(OO)cc1 + [H], 4.962
H: OOc1ccccc1, OOc1[c]cccc1 + [H], 4.955
cyano: N#Cc1ccc(OO)cc1, N#Cc1c[c]c(OO)cc1 + [H], 4.990
methylsulfonyl: CS(=O)(=O)c1ccc(OO)cc1, CS(=O)(=O)c1c[c]c(OO)cc1 + [H], 4.989
hydroxymethyl: OCc1ccc(OO)cc1, OCc1c[c]c(OO)cc1 + [H], 4.969
methylthio: CSc1ccc(OO)cc1, CSc1c[c]c(OO)cc1 + [H], 4.953

### Proton affinity

substituent: molecule, product, proton affinity (eV)
methylthio: C=CS(=O)(=O)CCSC, C=CS(=O)(=[OH+])CCSC, 8.847
cyanomethyl: C=CS(=O)(=O)CCCC#N, C=CS(=O)(=[OH+])CCCC#N, 8.652
silyl: C=CS(=O)(=O)CC[SiH3], C=CS(=O)(=[OH+])CC[SiH3], 8.516
4-(trifluoromethyl)phenyl: C=CS(=O)(=O)CCc1ccc(C(F)(F)F)cc1, C=CS(=O)(=[OH+])CCc1ccc(C(F)(F)F)cc1, 8.600
mercapto: C=CS(=O)(=O)CCS, C=CS(=O)(=[OH+])CCS, 8.595
nitro: C=CS(=O)(=O)CC[N+](=O)[O-], C=CS(=O)(=[OH+])CC[N+](=O)[O-], 8.418
trifluoromethyl: C=CS(=O)(=O)CCC(F)(F)F, C=CS(=O)(=[OH+])CCC(F)(F)F, 8.311
phenyl: C=CS(=O)(=O)CCc1ccccc1, C=CS(=O)(=[OH+])CCc1ccccc1, 8.812
allyl: C=CCCCS(=O)(=O)C=C, C=CCCCS(=O)(=[OH+])C=C, 8.600
4-cyanophenyl: C=CS(=O)(=O)CCc1ccc(C#N)cc1, C=CS(=O)(=[OH+])CCc1ccc(C#N)cc1, 8.438
isopropenyl: C=CS(=O)(=O)CCC(=C)C, C=CS(=O)(=[OH+])CCC(=C)C, 8.807
hydroxymethyl: C=CS(=O)(=O)CCCO, C=CS(=O)(=[OH+])CCCO, 9.023
bromo: C=CS(=O)(=O)CCBr, C=CS(=O)(=[OH+])CCBr, 8.282
4-chlorophenyl: C=CS(=O)(=O)CCc1ccc(Cl)cc1, C=CS(=O)(=[OH+])CCc1ccc(Cl)cc1, 8.697
methylsulfonyl: C=CS(=O)(=O)CCS(C)(=O)=O, C=CS(=O)(=[OH+])CCS(C)(=O)=O, 8.930
4-methoxyphenyl: C=CS(=O)(=O)CCc1ccc(OC)cc1, C=CS(=O)(=[OH+])CCc1ccc(OC)cc1, 8.888
propynyl: C=CS(=O)(=O)CCC#CC, C=CS(=O)(=[OH+])CCC#CC, 8.564
cyano: C=CS(=O)(=O)CCC#N, C=CS(=O)(=[OH+])CCC#N, 8.343
phenoxy: C=CS(=O)(=O)CCOc1ccccc1, C=CS(=O)(=[OH+])CCOc1ccccc1, 8.763
fluoromethyl: C=CS(=O)(=O)CCCF, C=CS(=O)(=[OH+])CCCF, 8.633